## Proton affinities, calculated (gas phase, 298.15 K, from a machine-learned potential, ±0.5 kcal/mol)

### N#CCC(CC(F)F)=NO

ion formed	atom	proton affinity (kcal/mol)
N#CCC(CC(F)F)=[NH+]O	N	196.4
[NH+]#CCC(CC(F)F)=NO	N	191.6
N#CCC(CC(F)F)=N[OH2+]	O	174.4

### N#CCC(Cc1ccc([N+](=O)[O-])cc1)=NO

ion formed	atom	proton affinity (kcal/mol)
N#CCC(Cc1ccc([N+](=O)[O-])cc1)=[NH+]O	N	195.8
[NH+]#CCC(Cc1ccc([N+](=O)[O-])cc1)=NO	N	188.5
N#CCC(Cc1ccc([N+](=O)[O-])cc1)=N[OH2+]	O	173.9

### N#CCCC=NO

ion formed	atom	proton affinity (kcal/mol)
N#CCCC=[NH+]O	N	200.4
[NH+]#CCCC=NO	N	193.4
N#CCCC=N[OH2+]	O	184.4

### N#Cc1ccc(C(CCF)=NO)cc1

ion formed	atom	proton affinity (kcal/mol)
N#Cc1ccc(C(CCF)=[NH+]O)cc1	N	206.0
[NH+]#Cc1ccc(C(CCF)=NO)cc1	N	197.5
N#Cc1ccc(C(CCF)=N[OH2+])cc1	O	184.4

### N#Cc1ccc(CC=NO)cc1

ion formed	atom	proton affinity (kcal/mol)
N#Cc1ccc(CC=[NH+]O)cc1	N	201.3
[NH+]#Cc1ccc(CC=NO)cc1	N	196.2
N#Cc1ccc(CC=N[OH2+])cc1	O	178.7

### NC(=O)C(CC1CC1)=NO

ion formed	atom	proton affinity (kcal/mol)
NC(=O)C(CC1CC1)=[NH+]O	N	211.1
NC(=[OH+])C(CC1CC1)=NO	O	210.8

### NC(=O)C(CCCO)=NO

ion formed	atom	proton affinity (kcal/mol)
NC(=[OH+])C(CCCO)=NO	O	219.1
NC(=O)C(CCCO)=[NH+]O	N	211.5

### NC(=O)C(CCc1ccccc1)=NO

ion formed	atom	proton affinity (kcal/mol)
NC(=[OH+])C(CCc1ccccc1)=NO	O	217.2
NC(=O)C(CCc1ccccc1)=[NH+]O	N	212.2